Calculated isomers of C11H18O (gas phase, 298.15 K, ±0.9 kJ/mol)

isomer: relative enthalpy (kJ/mol)
OC[C@@H]1C=CCC[C@H]1C1CCC1: 0
OC[C@@H]1C=CCC[C@@H]1C1CCC1: 1